Bond lengths and angles, calculated (gas phase, atoms numbered as in the SMILES, hydrogens last):

C=CCC/N=C/CCO

bond: length (Å)
C1=C2: 1.332
C2-C3: 1.496
C3-C4: 1.531
C4-N5: 1.450
N5=C6: 1.269
C6-C7: 1.497
C7-C8: 1.519
C8-O9: 1.413
C1-H10: 1.080
C1-H11: 1.082
C2-H12: 1.086
C3-H13: 1.092
C3-H14: 1.091
C4-H15: 1.098
C4-H16: 1.090
C6-H17: 1.097
C7-H18: 1.094
C7-H19: 1.094
C8-H20: 1.094
C8-H21: 1.088
O9-H22: 0.965

angle: value (degrees)
C1-C2-C3: 124.5
C2-C3-C4: 112.0
C3-C4-N5: 109.8
C4-N5-C6: 117.8
N5-C6-C7: 122.1
C6-C7-C8: 113.4
C7-C8-O9: 112.2

C=CCC/N=C\CCO

bond: length (Å)
C1=C2: 1.332
C2-C3: 1.496
C3-C4: 1.533
C4-N5: 1.451
N5=C6: 1.272
C6-C7: 1.506
C7-C8: 1.517
C8-O9: 1.422
C1-H10: 1.082
C1-H11: 1.081
C2-H12: 1.086
C3-H13: 1.092
C3-H14: 1.090
C4-H15: 1.090
C4-H16: 1.094
C6-H17: 1.088
C7-H18: 1.087
C7-H19: 1.093
C8-H20: 1.093
C8-H21: 1.093
O9-H22: 0.958

angle: value (degrees)
C1-C2-C3: 124.5
C2-C3-C4: 112.4
C3-C4-N5: 109.3
C4-N5-C6: 120.8
N5-C6-C7: 129.7
C6-C7-C8: 111.0
C7-C8-O9: 107.7

C=CC[C@@H](C=C)S/C=C\[N+](=O)[O-]

bond: length (Å)
C1=C2: 1.332
C2-C3: 1.499
C3-C4: 1.538
C4-C5: 1.491
C5=C6: 1.333
C4-S7: 1.838
S7-C8: 1.719
C8=C9: 1.340
C9-N10: 1.432
N10=O11: 1.230
N10-O12: 1.226
C1-H13: 1.080
C1-H14: 1.082
C2-H15: 1.084
C3-H16: 1.091
C3-H17: 1.093
C4-H18: 1.091
C5-H19: 1.083
C6-H20: 1.080
C6-H21: 1.083
C8-H22: 1.083
C9-H23: 1.075

angle: value (degrees)
C1-C2-C3: 123.7
C2-C3-C4: 114.2
C3-C4-C5: 112.9
C3-C4-S7: 106.8
C5-C4-S7: 111.6
C4-C5-C6: 123.3
C4-S7-C8: 98.8
S7-C8-C9: 128.2
C8-C9-N10: 122.2
C9-N10-O11: 117.9
C9-N10-O12: 117.2
O11-N10-O12: 124.9

NC(=O)[C@@H]1CCC[C@@H](Cc2cccc(Cl)c2)C1

bond: length (Å)
N1-C2: 1.362
C2=O3: 1.217
C2-C4: 1.529
C4-C5: 1.528
C5-C6: 1.526
C6-C7: 1.526
C7-C8: 1.526
C8-C9: 1.532
C9-C10: 1.504
C10:C11: 1.397
C11:C12: 1.389
C12:C13: 1.391
C13:C14: 1.387
C14-Cl15: 1.733
C14:C16: 1.389
C8-C17: 1.526
C17-C4: 1.530
C16:C10: 1.393
N1-H18: 1.001
N1-H19: 1.004
C4-H20: 1.094
C5-H21: 1.088
C5-H22: 1.093
C6-H23: 1.091
C6-H24: 1.092
C7-H25: 1.096
C7-H26: 1.092
C8-H27: 1.097
C9-H28: 1.093
C9-H29: 1.092
C11-H30: 1.082
C12-H31: 1.081
C13-H32: 1.080
C16-H33: 1.081
C17-H34: 1.092
C17-H35: 1.095

angle: value (degrees)
N1-C2-O3: 121.3
N1-C2-C4: 116.3
O3-C2-C4: 122.3
C2-C4-C5: 110.5
C2-C4-C17: 113.9
C5-C4-C17: 110.0
C4-C5-C6: 111.7
C5-C6-C7: 111.7
C6-C7-C8: 111.3
C7-C8-C9: 111.6
C7-C8-C17: 109.4
C9-C8-C17: 111.7
C8-C9-C10: 112.4
C9-C10-C11: 120.3

NC(=O)[C@@H](O)C(=O)CF

bond: length (Å)
N1-C2: 1.342
C2=O3: 1.218
C2-C4: 1.536
C4-O5: 1.395
C4-C6: 1.522
C6=O7: 1.208
C6-C8: 1.509
C8-F9: 1.367
N1-H10: 1.004
N1-H11: 1.007
C4-H12: 1.096
O5-H13: 0.971
C8-H14: 1.091
C8-H15: 1.090

angle: value (degrees)
N1-C2-O3: 125.4
N1-C2-C4: 116.3
O3-C2-C4: 118.3
C2-C4-O5: 109.1
C2-C4-C6: 111.4
O5-C4-C6: 111.5
C4-C6-O7: 121.0
C4-C6-C8: 116.0
O7-C6-C8: 123.0
C6-C8-F9: 110.2

O=C1CCC(F)CC1

bond: length (Å)
O1=C2: 1.211
C2-C3: 1.511
C3-C4: 1.532
C4-C5: 1.514
C5-F6: 1.400
C5-C7: 1.514
C7-C8: 1.531
C8-C2: 1.511
C3-H9: 1.087
C3-H10: 1.092
C4-H11: 1.089
C4-H12: 1.092
C5-H13: 1.090
C7-H14: 1.092
C7-H15: 1.089
C8-H16: 1.092
C8-H17: 1.087

angle: value (degrees)
O1-C2-C3: 122.6
O1-C2-C8: 122.6
C3-C2-C8: 114.8
C2-C3-C4: 111.0
C3-C4-C5: 111.6
C4-C5-F6: 108.4
C4-C5-C7: 112.2
F6-C5-C7: 108.4
C5-C7-C8: 111.6
C7-C8-C2: 110.9